Calculated conformers of NC(=O)[C@H]1CCN([N+](=O)[O-])C1 (gas phase, atoms numbered as in the SMILES, hydrogens last, from a machine-learned potential, ±0.1 kcal/mol)

conformer: shape | ΔE (kcal/mol)
1: H12-N1-C2-O3 -177°; N1-C2-C4-C5 117°; C6-N7-N8-O9 18° | 0.00
2: H12-N1-C2-O3 0°; N1-C2-C4-C5 148°; C6-N7-N8-O9 -19° | 0.47
3: H12-N1-C2-O3 -5°; N1-C2-C4-C5 173°; C6-N7-N8-O9 -159° | 0.49
4: H12-N1-C2-O3 0°; N1-C2-C4-C5 118°; C6-N7-N8-O9 34° | 1.42